Conformers, computed (isolated molecules, atoms numbered as in the SMILES, hydrogens last, ±0.1 kcal/mol)

**NC[C@H]1[C@H](/C=N/O)CC[C@H](C(N)=O)[C@]1(B(O)O)S(N)(=O)=O**

conformer,shape,relative energy (kcal/mol)
1,H22-N1-C2-C3 -156°; N1-C2-C3-C4 -48°; C3-C4-C5-N6 111°; C5-N6-O7-H29 -177°; C9-C10-C11-N12 -46°; C2 on C3 equatorial; C5 on C4 equatorial; C11 on C10 axial; B15 on C14 axial; S18 on C14 equatorial; hydrogen bond O17-H···N1 1.71 Å; hydrogen bond N19-H···O13 1.99 Å,0.00
2,H22-N1-C2-C3 136°; N1-C2-C3-C4 74°; C3-C4-C5-N6 114°; C5-N6-O7-H29 -178°; C9-C10-C11-N12 -4°; hydrogen bond O16-H···O20 1.94 Å,5.75

**S=C(NCCl)NC1CCC1**

conformer,shape,relative energy (kcal/mol)
1,S1-C2-N3-C4 173°; C2-N3-C4-Cl5 75°; S1-C2-N6-C7 1°; C2-N6-C7-C8 174°,0.00
2,S1-C2-N3-C4 174°; C2-N3-C4-Cl5 75°; S1-C2-N6-C7 2°; C2-N6-C7-C8 -80°,0.98
3,S1-C2-N3-C4 -15°; C2-N3-C4-Cl5 -87°; S1-C2-N6-C7 179°; C2-N6-C7-C8 -170°,1.62
4,S1-C2-N3-C4 5°; C2-N3-C4-Cl5 -176°; S1-C2-N6-C7 174°; C2-N6-C7-C8 -178°,2.33
5,S1-C2-N3-C4 170°; C2-N3-C4-Cl5 77°; S1-C2-N6-C7 -3°; C2-N6-C7-C8 -55°,2.43

**CC[C@H](CN)C(=O)NCC(C)=O**

conformer,shape,relative energy (kcal/mol)
1,C1-C2-C3-C4 -168°; C2-C3-C4-N5 -55°; C3-C4-N5-H21 -173°; C2-C3-C6-O7 -87°; C3-C6-N8-C9 -165°; hydrogen bond N8-H···N5 2.03 Å,0.00
2,C1-C2-C3-C4 -58°; C2-C3-C4-N5 -56°; C3-C4-N5-H21 -178°; C2-C3-C6-O7 -76°; C3-C6-N8-C9 -166°; hydrogen bond N8-H···N5 2.02 Å,0.14
3,C1-C2-C3-C4 59°; C2-C3-C4-N5 164°; C3-C4-N5-H21 -68°; C2-C3-C6-O7 -23°; C3-C6-N8-C9 177°; hydrogen bond N8-H···N5 2.02 Å,0.14
4,C1-C2-C3-C4 59°; C2-C3-C4-N5 165°; C3-C4-N5-H21 -65°; C2-C3-C6-O7 -25°; C3-C6-N8-C9 179°; hydrogen bond N8-H···N5 1.99 Å,0.70
5,C1-C2-C3-C4 -56°; C2-C3-C4-N5 -51°; C3-C4-N5-H21 -69°; C2-C3-C6-O7 105°; C3-C6-N8-C9 175°; hydrogen bond N5-H···O7 2.26 Å,0.71

**C=CCc1cccc(/C=C\N(C)C)c1**

conformer,shape,relative energy (kcal/mol)
1,C1-C2-C3-C4 -120°; C2-C3-C4-C5 -115°; C7-C8-C9-C10 -24°; C9-C10-N11-C12 173°,0.00
2,C1-C2-C3-C4 -122°; C2-C3-C4-C5 71°; C7-C8-C9-C10 -24°; C9-C10-N11-C12 -56°,0.05
3,C1-C2-C3-C4 -118°; C2-C3-C4-C5 -111°; C7-C8-C9-C10 137°; C9-C10-N11-C12 -9°,0.22
4,C1-C2-C3-C4 -1°; C2-C3-C4-C5 -83°; C7-C8-C9-C10 -134°; C9-C10-N11-C12 -150°,0.71
5,C1-C2-C3-C4 -120°; C2-C3-C4-C5 -110°; C7-C8-C9-C10 51°; C9-C10-N11-C12 -150°,0.92

**FC(F)(F)O[C@H]1N[C@H]1[C@@H]1CO1**

conformer,shape,relative energy (kcal/mol)
1,F1-C2-O5-C6 178°; C2-O5-C6-N7 86°; N7-C8-C9-C10 -112°,0.00
2,F1-C2-O5-C6 -62°; C2-O5-C6-N7 -167°; N7-C8-C9-C10 -111°,0.45
3,F1-C2-O5-C6 -62°; C2-O5-C6-N7 -166°; N7-C8-C9-C10 15°,1.23
4,F1-C2-O5-C6 59°; C2-O5-C6-N7 -174°; N7-C8-C9-C10 -55°,2.58
5,F1-C2-O5-C6 174°; C2-O5-C6-N7 -176°; N7-C8-C9-C10 146°,3.65

**FC(F)(F)O[C@H]1N[C@@H]1[C@H]1CO1**

conformer,shape,relative energy (kcal/mol)
1,F1-C2-O5-C6 -58°; C2-O5-C6-N7 -156°; N7-C8-C9-C10 -117°,0.00
2,F1-C2-O5-C6 -57°; C2-O5-C6-N7 -158°; N7-C8-C9-C10 121°,1.99
3,F1-C2-O5-C6 -177°; C2-O5-C6-N7 -156°; N7-C8-C9-C10 110°,2.38